## Reaction energies (computed, gas phase, 298.15 K, from a machine-learned potential, ±4 kJ/mol)

reaction: type, heat of reaction (kJ/mol), Gibbs energy of reaction (kJ/mol), log10 K
- COCC(=O)Nc1cccc(C(N)=O)c1 + chlorine (ClCl) ⇌ NC(=O)c1cccc(NC(=O)COCCl)c1 + hydrogen chloride (Cl): chlorination of a saturated carbon, -128.7, -123.5, 21.6
- COCC(=O)Nc1cccc(C(N)=O)c1 + water (O) ⇌ COCC(=O)O + NC(=O)c1cccc(N)c1: hydrolysis of the C(=O)-N bond, 26.1, 18.7, -3.3
- COCC(=O)Nc1cccc(C(N)=O)c1 + methane (C) ⇌ CCOC + NC(=O)c1cccc(NC=O)c1: exchange of groups with methane, 39.3, 30.7, -5.4
- COCC(=O)Nc1cccc(C(N)=O)c1 + chlorine (ClCl) ⇌ COC(Cl)C(=O)Nc1cccc(C(N)=O)c1 + hydrogen chloride (Cl): chlorination of a saturated carbon, -124.7, -120.2, 21.0
- CN(CC1CO1)C(=O)CC(C)(C)C + methane (C) ⇌ CC(=O)N(C)CC1CO1 + neopentane (CC(C)(C)C): exchange of groups with methane, 4.5, -1.5, 0.3
- CN(CC1CO1)C(=O)CC(C)(C)C + chlorine (ClCl) ⇌ CN(C(=O)CC(C)(C)C)C(Cl)C1CO1 + hydrogen chloride (Cl): chlorination of a saturated carbon, -124.6, -120.4, 21.1
- CN(CC1CO1)C(=O)CC(C)(C)C + water (O) ⇌ CN(CC(O)CO)C(=O)CC(C)(C)C: opening of the epoxide with water, -103.5, -55.1, 9.7
- CN(CC1CO1)C(=O)CC(C)(C)C + water (O) ⇌ CC(C)(C)CC(=O)O + CNCC1CO1: hydrolysis of the C(=O)-N bond, 21.5, 14.4, -2.5
- COC(=O)C1CCC(C(=O)O)C(SC)C1 + methylamine (CN) ⇌ CNC(=O)C1CCC(C(=O)OC)CC1SC + water (O): condensation of the acid with methylamine, -26.4, -20.0, 3.5
- COC(=O)C1CCC(C(=O)O)C(SC)C1 + chlorine (ClCl) ⇌ COC(=O)C1CCC(Cl)(C(=O)O)C(SC)C1 + hydrogen chloride (Cl): chlorination of a saturated carbon, -116.8, -110.6, 19.4
- COC(=O)C1CCC(C(=O)O)C(SC)C1 + methanol (CO) ⇌ COC(=O)C1CCC(C(=O)OC)C(SC)C1 + water (O): esterification with methanol, -22.7, -15.8, 2.8
- COC(=O)C1CCC(C(=O)O)C(SC)C1 + methane (C) ⇌ COC(=O)C1CCC(C)C(SC)C1 + formic acid (O=CO): exchange of groups with methane, 38.1, 29.7, -5.2